# Calculated proton affinities (gas phase, 298.15 K, machine-learned potential, ±2 kJ/mol)

## CC(=O)OCC=NCCO

ion formed: atom; proton affinity (kJ/mol)
CC(=O)OCC=[NH+]CCO: N; 938.3
CC(=O)OCC=NCC[OH2+]: O; 868.9

## CC(=O)OCC=NCCc1ccccc1

CC(=O)OCC=[NH+]CCc1ccccc1: N; 957.0

## CC(=O)OCC=NCCl

CC(=O)OCC=[NH+]CCl: N; 890.5
CC(=[OH+])OCC=NCCl: O; 825.2

## CC(=O)OCC=NCN

CC(=O)OCC=[NH+]CN: N; 953.8
CC(=O)OCC=NC[NH3+]: N; 940.4